Calculated bond lengths and angles (gas phase, atoms numbered as in the SMILES, hydrogens last)

**C=C[C@@H]1CC[C@H](SC)[C@@H](CO)C1**

bond: length (Å)
C1=C2: 1.332
C2-C3: 1.496
C3-C4: 1.531
C4-C5: 1.524
C5-C6: 1.529
C6-S7: 1.821
S7-C8: 1.800
C6-C9: 1.533
C9-C10: 1.526
C10-O11: 1.419
C9-C12: 1.531
C12-C3: 1.533

angle: value (degrees)
C1-C2-C3: 124.8
C2-C3-C4: 111.0
C2-C3-C12: 110.4
C4-C3-C12: 109.6
C3-C4-C5: 111.5
C4-C5-C6: 112.5
C5-C6-S7: 112.6
C5-C6-C9: 111.6
S7-C6-C9: 108.2
C6-S7-C8: 99.6
C6-C9-C10: 111.2
C6-C9-C12: 111.7
C10-C9-C12: 111.2
C9-C10-O11: 112.8

**C=C[C@@H]1CC[C@H](SC)[C@H](CO)C1**

bond: length (Å)
C1=C2: 1.332
C2-C3: 1.496
C3-C4: 1.530
C4-C5: 1.523
C5-C6: 1.527
C6-S7: 1.825
S7-C8: 1.801
C6-C9: 1.532
C9-C10: 1.526
C10-O11: 1.416
C9-C12: 1.527
C12-C3: 1.530

angle: value (degrees)
C1-C2-C3: 124.7
C2-C3-C4: 111.1
C2-C3-C12: 110.9
C4-C3-C12: 109.5
C3-C4-C5: 111.3
C4-C5-C6: 112.7
C5-C6-S7: 113.3
C5-C6-C9: 110.4
S7-C6-C9: 109.9
C6-S7-C8: 99.4
C6-C9-C10: 113.2
C6-C9-C12: 111.9
C10-C9-C12: 109.8
C9-C10-O11: 113.4